## Computed bond dissociation enthalpies of CSC(C)CCCO (gas phase, 298.15 K, ±0.5 kcal/mol)

bond,radicals formed,bond dissociation enthalpy (kcal/mol)
C-S,[CH3] + CC([S])CCCO,73.8
C-S,C[S] + C[CH]CCCO,72.3
C-C,CS[CH]CCCO + [CH3],82.0
C-C,C[CH]SC + [CH2]CCO,82.5
C-C,[CH2]C(C)SC + [CH2]CO,88.7
C-C,[CH2]CC(C)SC + [CH2]O,86.9
C-O,[CH2]CCC(C)SC + [OH],95.0
C-H,[CH2]SC(C)CCCO + [H],93.6
C-H,CS[C](C)CCCO + [H],91.5
C-H,[CH2]C(CCCO)SC + [H],101.1
C-H,CSC(C)[CH]CCO + [H],98.6
C-H,CSC(C)C[CH]CO + [H],99.3
C-H,CSC(C)CC[CH]O + [H],95.4
O-H,CSC(C)CCC[O] + [H],105.0